# Computed reaction enthalpies from bond strengths (gas phase, 298.15 K, bond dissociation enthalpies in kcal/mol, from a machine-learned potential, ±0.5 kcal/mol)

CC(C)n1cnnc1Br + hydrogen chloride, Cl → CC(C)(Cl)n1cnnc1Br + hydrogen, [H][H]
Broken: C-H in CC(C)n1cnnc1Br 97.6, Cl-H in hydrogen chloride, Cl 103.0
Formed: C-Cl in CC(C)(Cl)n1cnnc1Br 78.8, H-H in hydrogen, [H][H] 104.1
ΔH = 200.6 - 182.9 = 17.7 kcal/mol